Conformers, computed (isolated molecules, atoms numbered as in the SMILES, hydrogens last, ±0.1 kcal/mol):

C=CCO[SiH2]CN

| conformer | shape | energy above the lowest (kcal/mol) |
| --- | --- | --- |
| 1 | C1-C2-C3-O4 -1°; C2-C3-O4-Si5 -116°; C3-O4-Si5-C6 77°; O4-Si5-C6-N7 -55°; Si5-C6-N7-H17 71° | 0.00 |
| 2 | C1-C2-C3-O4 1°; C2-C3-O4-Si5 -176°; C3-O4-Si5-C6 -174°; O4-Si5-C6-N7 57°; Si5-C6-N7-H17 -58° | 0.50 |
| 3 | C1-C2-C3-O4 1°; C2-C3-O4-Si5 -164°; C3-O4-Si5-C6 -68°; O4-Si5-C6-N7 70°; Si5-C6-N7-H17 -178° | 0.58 |
| 4 | C1-C2-C3-O4 122°; C2-C3-O4-Si5 -105°; C3-O4-Si5-C6 60°; O4-Si5-C6-N7 57°; Si5-C6-N7-H17 -64° | 0.99 |
| 5 | C1-C2-C3-O4 -125°; C2-C3-O4-Si5 -177°; C3-O4-Si5-C6 -171°; O4-Si5-C6-N7 56°; Si5-C6-N7-H17 -178° | 1.00 |

C=CCO[SiH2][SiH3]

| conformer | shape | energy above the lowest (kcal/mol) |
| --- | --- | --- |
| 1 | C1-C2-C3-O4 0°; C2-C3-O4-Si5 180°; C3-O4-Si5-Si6 180° | 0.00 |
| 2 | C1-C2-C3-O4 123°; C2-C3-O4-Si5 -75°; C3-O4-Si5-Si6 67° | 0.06 |
| 3 | C1-C2-C3-O4 3°; C2-C3-O4-Si5 -167°; C3-O4-Si5-Si6 67° | 0.48 |
| 4 | C1-C2-C3-O4 -126°; C2-C3-O4-Si5 180°; C3-O4-Si5-Si6 -179° | 0.53 |
| 5 | C1-C2-C3-O4 128°; C2-C3-O4-Si5 -175°; C3-O4-Si5-Si6 -63° | 0.98 |

C=CCO[SiH2]c1ccc(C(F)(F)F)cc1

| conformer | shape | energy above the lowest (kcal/mol) |
| --- | --- | --- |
| 1 | C1-C2-C3-O4 0°; C2-C3-O4-Si5 169°; C3-O4-Si5-C6 -59°; O4-Si5-C6-C7 -44°; C8-C9-C10-F11 -153° | 0.00 |
| 2 | C1-C2-C3-O4 0°; C2-C3-O4-Si5 168°; C3-O4-Si5-C6 -59°; O4-Si5-C6-C7 134°; C8-C9-C10-F11 -32° | 0.02 |
| 3 | C1-C2-C3-O4 -1°; C2-C3-O4-Si5 -179°; C3-O4-Si5-C6 57°; O4-Si5-C6-C7 -130°; C8-C9-C10-F11 -4° | 0.04 |
| 4 | C1-C2-C3-O4 -121°; C2-C3-O4-Si5 108°; C3-O4-Si5-C6 -55°; O4-Si5-C6-C7 119°; C8-C9-C10-F11 -151° | 0.39 |
| 5 | C1-C2-C3-O4 0°; C2-C3-O4-Si5 132°; C3-O4-Si5-C6 65°; O4-Si5-C6-C7 -114°; C8-C9-C10-F11 30° | 0.55 |

C=CCO[SiH2]c1ccc([N+](=O)[O-])cc1

| conformer | shape | energy above the lowest (kcal/mol) |
| --- | --- | --- |
| 1 | C1-C2-C3-O4 0°; C2-C3-O4-Si5 -140°; C3-O4-Si5-C6 58°; O4-Si5-C6-C7 -151°; C8-C9-N10-O11 178° | 0.00 |
| 2 | C1-C2-C3-O4 0°; C2-C3-O4-Si5 -166°; C3-O4-Si5-C6 60°; O4-Si5-C6-C7 43°; C8-C9-N10-O11 -179° | 0.21 |
| 3 | C1-C2-C3-O4 0°; C2-C3-O4-Si5 180°; C3-O4-Si5-C6 -59°; O4-Si5-C6-C7 -59°; C8-C9-N10-O11 0° | 0.33 |
| 4 | C1-C2-C3-O4 122°; C2-C3-O4-Si5 -109°; C3-O4-Si5-C6 57°; O4-Si5-C6-C7 -123°; C8-C9-N10-O11 2° | 0.55 |
| 5 | C1-C2-C3-O4 -1°; C2-C3-O4-Si5 -179°; C3-O4-Si5-C6 175°; O4-Si5-C6-C7 -26°; C8-C9-N10-O11 180° | 0.65 |

C=CC[SiH2]OCC(N)=O

| conformer | shape | energy above the lowest (kcal/mol) |
| --- | --- | --- |
| 1 | C1-C2-C3-Si4 110°; C2-C3-Si4-O5 -56°; C3-Si4-O5-C6 -58°; Si4-O5-C6-C7 179°; O5-C6-C7-N8 -1° | 0.00 |
| 2 | C1-C2-C3-Si4 -107°; C2-C3-Si4-O5 63°; C3-Si4-O5-C6 -83°; Si4-O5-C6-C7 -173°; O5-C6-C7-N8 -1° | 0.00 |
| 3 | C1-C2-C3-Si4 97°; C2-C3-Si4-O5 176°; C3-Si4-O5-C6 -67°; Si4-O5-C6-C7 -175°; O5-C6-C7-N8 1° | 0.16 |
| 4 | C1-C2-C3-Si4 -109°; C2-C3-Si4-O5 -58°; C3-Si4-O5-C6 -180°; Si4-O5-C6-C7 179°; O5-C6-C7-N8 -1° | 0.22 |
| 5 | C1-C2-C3-Si4 98°; C2-C3-Si4-O5 55°; C3-Si4-O5-C6 -82°; Si4-O5-C6-C7 -168°; O5-C6-C7-N8 2° | 0.36 |

C=CC[SiH2]OCC=O

| conformer | shape | energy above the lowest (kcal/mol) |
| --- | --- | --- |
| 1 | C1-C2-C3-Si4 -97°; C2-C3-Si4-O5 -178°; C3-Si4-O5-C6 110°; Si4-O5-C6-C7 -56°; O5-C6-C7-O8 8° | 0.00 |
| 2 | C1-C2-C3-Si4 -103°; C2-C3-Si4-O5 -56°; C3-Si4-O5-C6 142°; Si4-O5-C6-C7 49°; O5-C6-C7-O8 -8° | 0.25 |
| 3 | C1-C2-C3-Si4 -106°; C2-C3-Si4-O5 -52°; C3-Si4-O5-C6 -112°; Si4-O5-C6-C7 58°; O5-C6-C7-O8 -7° | 0.27 |
| 4 | C1-C2-C3-Si4 109°; C2-C3-Si4-O5 -57°; C3-Si4-O5-C6 -108°; Si4-O5-C6-C7 54°; O5-C6-C7-O8 -7° | 0.45 |
| 5 | C1-C2-C3-Si4 87°; C2-C3-Si4-O5 64°; C3-Si4-O5-C6 -72°; Si4-O5-C6-C7 99°; O5-C6-C7-O8 -7° | 1.20 |